Isomers, computed (gas phase, 298.15 K, from a machine-learned potential, ±0.009 eV)

C7H15NO

| isomer | ΔH relative to the lowest isomer listed (eV) |
| --- | --- |
| CC(C)[N@]1C[C@H]1CCO | 0.000 |
| CC(C)[N@]1C[C@@H]1CCO | 0.252 |

C11H17N3O2

| isomer | ΔH relative to the lowest isomer listed (eV) |
| --- | --- |
| CN(c1cocn1)[C@H]1CNC[C@@H]2OCC[C@H]12 | 0.000 |
| CN(c1cocn1)[C@H]1CNC[C@H]2OCC[C@@H]21 | 0.057 |
| CN(c1cocn1)[C@H]1CNC[C@H]2OCC[C@H]21 | 0.095 |
| CN(c1cocn1)[C@H]1CNC[C@@H]2OCC[C@@H]12 | 0.159 |

C8H15NO

| isomer | ΔH relative to the lowest isomer listed (eV) |
| --- | --- |
| CCCC(=O)/N=C/C(C)C | 0.000 |
| CCCC(=O)/N=C\C(C)C | 0.050 |